## Calculated reaction enthalpies from bond strengths (gas phase, 298.15 K, bond dissociation enthalpies in kcal/mol, from a machine-learned potential, ±0.5 kcal/mol)

C=CC(N=C=O)C(C)=O + OO (hydrogen peroxide) → C=CC(N=C=O)C(=O)O + CO (methanol): ΔH -65.0 kcal/mol
  broken: C-C in C=CC(N=C=O)C(C)=O 86.0, O-O in OO (hydrogen peroxide) 50.1
  formed: C-O in C=CC(N=C=O)C(=O)O 109.3, C-O in CO (methanol) 91.8

ClCCC=CBr + [H][H] (hydrogen) → CC=CBr + CCl (chloromethane): ΔH -8.7 kcal/mol
  broken: C-C in ClCCC=CBr 72.9, H-H in [H][H] (hydrogen) 104.1
  formed: C-H in CC=CBr 86.6, C-H in CCl (chloromethane) 99.1

COCCC(N)SC + [H][H] (hydrogen) → CS (methanethiol) + COCCCN: ΔH -6.6 kcal/mol
  broken: S-C in COCCC(N)SC 66.1, H-H in [H][H] (hydrogen) 104.1
  formed: S-H in CS (methanethiol) 86.1, C-H in COCCCN 90.7

O=C(CC1CO1)OO + O (water) → O=C(CO)OO + C1CO1 (ethylene oxide): ΔH 17.4 kcal/mol
  broken: C-C in O=C(CC1CO1)OO 91.5, O-H in O (water) 118.6
  formed: C-O in O=C(CO)OO 88.8, C-H in C1CO1 (ethylene oxide) 103.9